## Geometry, computed (gas phase, Å, at the energy minimum)

29
C11H14N2O2
H -1.48 -1.59 3.15
C 1.51 1.85 -1.10
C -0.73 -0.03 1.29
C 0.99 0.82 -0.33
N -0.11 -2.05 0.11
H -1.64 -3.04 2.13
H 0.93 -3.69 -0.60
C -0.59 -1.38 1.22
C 0.85 3.07 -1.14
O 2.42 3.92 -2.59
H -1.28 0.34 2.14
H 1.51 -0.12 -0.27
C -0.20 1.00 0.40
H 0.35 -1.39 -1.85
C 0.23 -3.46 0.20
H -1.73 2.41 0.92
O 0.79 5.21 -1.97
H -0.10 -2.64 2.89
H -1.16 -0.78 -1.16
C -0.51 -1.64 -1.22
H 0.72 -3.68 1.14
C -0.32 3.28 -0.42
C -0.82 2.25 0.35
H -0.64 -4.11 0.09
C -0.98 -2.21 2.41
H -1.06 -2.46 -1.70
H 2.43 1.73 -1.65
N 1.39 4.15 -1.96
H -0.81 4.25 -0.48

Structure: C/C(=C/c1ccc([N+](=O)[O-])cc1)N(C)C